## Conformers (computed, isolated molecules, atoms numbered as in the SMILES, hydrogens last, machine-learned potential, ±0.1 kcal/mol)

### OCC/C=C/C=N\S

conformer,shape,ΔE (kcal/mol)
1,H9-O1-C2-C3 54°; O1-C2-C3-C4 -65°; C2-C3-C4-C5 108°; C4-C5-C6-N7 -179°; C6-N7-S8-H17 -179°,0.00
2,H9-O1-C2-C3 -178°; O1-C2-C3-C4 63°; C2-C3-C4-C5 121°; C4-C5-C6-N7 179°; C6-N7-S8-H17 180°,0.45
3,H9-O1-C2-C3 77°; O1-C2-C3-C4 -63°; C2-C3-C4-C5 -113°; C4-C5-C6-N7 -179°; C6-N7-S8-H17 -180°,1.14
4,H9-O1-C2-C3 180°; O1-C2-C3-C4 180°; C2-C3-C4-C5 0°; C4-C5-C6-N7 180°; C6-N7-S8-H17 -180°,1.16
5,H9-O1-C2-C3 65°; O1-C2-C3-C4 -178°; C2-C3-C4-C5 -117°; C4-C5-C6-N7 180°; C6-N7-S8-H17 -179°,1.24

### OCC/C=C\C=N/S

conformer,shape,ΔE (kcal/mol)
1,H9-O1-C2-C3 -176°; O1-C2-C3-C4 62°; C2-C3-C4-C5 120°; C4-C5-C6-N7 -179°; C6-N7-S8-H17 180°,0.00
2,H9-O1-C2-C3 178°; O1-C2-C3-C4 176°; C2-C3-C4-C5 105°; C4-C5-C6-N7 179°; C6-N7-S8-H17 180°,0.25
3,H9-O1-C2-C3 178°; O1-C2-C3-C4 176°; C2-C3-C4-C5 101°; C4-C5-C6-N7 -180°; C6-N7-S8-H17 -180°,0.25
4,H9-O1-C2-C3 -72°; O1-C2-C3-C4 59°; C2-C3-C4-C5 90°; C4-C5-C6-N7 -180°; C6-N7-S8-H17 -179°,0.39
5,H9-O1-C2-C3 -68°; O1-C2-C3-C4 -173°; C2-C3-C4-C5 -108°; C4-C5-C6-N7 -179°; C6-N7-S8-H17 -179°,0.44

### OCC/C=C\C=N\S

conformer,shape,ΔE (kcal/mol)
1,H9-O1-C2-C3 24°; O1-C2-C3-C4 60°; C2-C3-C4-C5 -100°; C4-C5-C6-N7 33°; C6-N7-S8-H17 -173°; hydrogen bond O1-H···N7 1.97 Å,0.00
2,H9-O1-C2-C3 172°; O1-C2-C3-C4 -69°; C2-C3-C4-C5 94°; C4-C5-C6-N7 178°; C6-N7-S8-H17 178°,0.70
3,H9-O1-C2-C3 176°; O1-C2-C3-C4 -63°; C2-C3-C4-C5 -119°; C4-C5-C6-N7 180°; C6-N7-S8-H17 -180°,0.73
4,H9-O1-C2-C3 179°; O1-C2-C3-C4 175°; C2-C3-C4-C5 107°; C4-C5-C6-N7 -180°; C6-N7-S8-H17 179°,0.81

### CC[P@](C)C[C@](CNN)(OC)c1snc(OC(=O)O)c1Cl

conformer,shape,ΔE (kcal/mol)
1,C1-C2-P3-C4 -81°; C2-P3-C5-C6 64°; P3-C5-C6-C7 -179°; C5-C6-C7-N8 176°; C6-C7-N8-N9 72°,0.00
2,C1-C2-P3-C4 49°; C2-P3-C5-C6 -98°; P3-C5-C6-C7 57°; C5-C6-C7-N8 179°; C6-C7-N8-N9 177°,2.32
3,C1-C2-P3-C4 50°; C2-P3-C5-C6 -171°; P3-C5-C6-C7 51°; C5-C6-C7-N8 53°; C6-C7-N8-N9 172°,3.19
4,C1-C2-P3-C4 52°; C2-P3-C5-C6 -169°; P3-C5-C6-C7 61°; C5-C6-C7-N8 57°; C6-C7-N8-N9 -87°,3.40
5,C1-C2-P3-C4 -71°; C2-P3-C5-C6 -165°; P3-C5-C6-C7 60°; C5-C6-C7-N8 162°; C6-C7-N8-N9 -180°,3.59